# Reaction energies, calculated (isolated molecules, 298.15 K, ±1.5 to 4 kJ/mol)

reaction: type, reaction enthalpy (kJ/mol), ΔG (kJ/mol)
Brc1cccnc1Cc1ccccc1 + O[N+](=O)[O-] → O=[N+]([O-])c1ccc(Cc2ncccc2Br)cc1 + O: nitration of the aromatic ring with nitric acid, -130, -123
Brc1cccnc1Cc1ccccc1 + C → Cc1ccccc1 + Cc1ncccc1Br: exchange of groups with methane, 10, -4
Brc1cccnc1Cc1ccccc1 + Cl → Clc1cccnc1Cc1ccccc1 + Br: exchange of bromine for chlorine, 5, 4
Brc1cccnc1Cc1ccccc1 + ClCl → Clc1ccnc(Cc2ccccc2)c1Br + Cl: chlorination of the aromatic ring, -114, -111
N=CCS + C → C=N + CCS: exchange of groups with methane, 34, 28
N=CCS + C → CC=N + CS: exchange of groups with methane, 15, 7
N=CCS + [H][H] → NCCS: hydrogenation of the C=N bond, -97, -60
N=CCS + ClCl → N=CC(S)Cl + Cl: chlorination of a saturated carbon, -110, -107